# Conformers, calculated (isolated molecules, atoms numbered as in the SMILES, hydrogens last, ±0.4 kJ/mol)

## N[C@@H](NCC1CC1)[C@H](OC(F)(F)F)c1nnoc1Cl

{"conformer": "1", "shape": "H20-N1-C2-N3 47°; N1-C2-N3-C4 66°; C2-N3-C4-C5 180°; N3-C4-C5-C6 -152°; N1-C2-C8-O9 -180°", "energy_above_the_lowest_kj_per_mol": 0.0}
{"conformer": "2", "shape": "H20-N1-C2-N3 74°; N1-C2-N3-C4 -75°; C2-N3-C4-C5 176°; N3-C4-C5-C6 -154°; N1-C2-C8-O9 60°", "energy_above_the_lowest_kj_per_mol": 5.1}
{"conformer": "3", "shape": "H20-N1-C2-N3 -57°; N1-C2-N3-C4 -60°; C2-N3-C4-C5 179°; N3-C4-C5-C6 -154°; N1-C2-C8-O9 -64°", "energy_above_the_lowest_kj_per_mol": 5.3}
{"conformer": "4", "shape": "H20-N1-C2-N3 73°; N1-C2-N3-C4 -78°; C2-N3-C4-C5 173°; N3-C4-C5-C6 78°; N1-C2-C8-O9 60°", "energy_above_the_lowest_kj_per_mol": 9.6}

## CN(C)[C@@H]1O[C@H]1C1CC1

{"conformer": "1", "shape": "C1-N2-C4-O5 -75°; O5-C6-C7-C8 24°", "energy_above_the_lowest_kj_per_mol": 0.0}
{"conformer": "2", "shape": "C1-N2-C4-O5 163°; O5-C6-C7-C8 -98°", "energy_above_the_lowest_kj_per_mol": 2.0}
{"conformer": "3", "shape": "C1-N2-C4-O5 162°; O5-C6-C7-C8 133°", "energy_above_the_lowest_kj_per_mol": 5.2}

## C1CC[C@@H]2CCSC[C@@H]3CNCC[C@@]23CC1

{"conformer": "1", "shape": "C8 on C9 equatorial; C15 on C14 axial; C4 on C14 equatorial", "energy_above_the_lowest_kj_per_mol": 0.0}
{"conformer": "2", "shape": "differs in other angles", "energy_above_the_lowest_kj_per_mol": 13.6}
{"conformer": "3", "shape": "differs in other angles", "energy_above_the_lowest_kj_per_mol": 16.0}
{"conformer": "4", "shape": "differs in other angles", "energy_above_the_lowest_kj_per_mol": 23.6}
{"conformer": "5", "shape": "C8 on C9 equatorial; C15 on C14 axial; C4 on C14 equatorial", "energy_above_the_lowest_kj_per_mol": 24.1}

## C1CC[C@@H]2CCSC[C@@H]3CNCC[C@]23CC1

{"conformer": "1", "shape": "differs in other angles", "energy_above_the_lowest_kj_per_mol": 0.0}
{"conformer": "2", "shape": "differs in other angles", "energy_above_the_lowest_kj_per_mol": 5.8}
{"conformer": "3", "shape": "differs in other angles", "energy_above_the_lowest_kj_per_mol": 10.9}
{"conformer": "4", "shape": "C8 on C9 axial; C15 on C14 axial; C4 on C14 equatorial", "energy_above_the_lowest_kj_per_mol": 18.7}
{"conformer": "5", "shape": "C8 on C9 axial; C15 on C14 axial; C4 on C14 equatorial", "energy_above_the_lowest_kj_per_mol": 25.7}

## C1CC[C@@H]2CCSC[C@H]3CNCC[C@@]23CC1

{"conformer": "1", "shape": "C8 on C9 axial; C15 on C14 axial; C4 on C14 equatorial", "energy_above_the_lowest_kj_per_mol": 0.0}
{"conformer": "2", "shape": "C8 on C9 axial; C15 on C14 axial; C4 on C14 equatorial", "energy_above_the_lowest_kj_per_mol": 4.1}

## C=CCOC(=N)CCO

{"conformer": "1", "shape": "C1-C2-C3-O4 126°; C2-C3-O4-C5 177°; C3-O4-C5-N6 3°; O4-C5-C7-C8 -171°; C5-C7-C8-O9 -63°; hydrogen bond O9-H···N6 2.08 Å", "energy_above_the_lowest_kj_per_mol": 0.0}
{"conformer": "2", "shape": "C1-C2-C3-O4 124°; C2-C3-O4-C5 179°; C3-O4-C5-N6 -1°; O4-C5-C7-C8 170°; C5-C7-C8-O9 63°; hydrogen bond O9-H···N6 2.09 Å", "energy_above_the_lowest_kj_per_mol": 0.1}
{"conformer": "3", "shape": "C1-C2-C3-O4 -134°; C2-C3-O4-C5 74°; C3-O4-C5-N6 0°; O4-C5-C7-C8 -172°; C5-C7-C8-O9 -63°; hydrogen bond O9-H···N6 2.09 Å", "energy_above_the_lowest_kj_per_mol": 0.6}
{"conformer": "4", "shape": "C1-C2-C3-O4 119°; C2-C3-O4-C5 81°; C3-O4-C5-N6 -1°; O4-C5-C7-C8 171°; C5-C7-C8-O9 63°; hydrogen bond O9-H···N6 2.09 Å", "energy_above_the_lowest_kj_per_mol": 3.4}
{"conformer": "5", "shape": "C1-C2-C3-O4 -1°; C2-C3-O4-C5 81°; C3-O4-C5-N6 -170°; O4-C5-C7-C8 -176°; C5-C7-C8-O9 -63°; hydrogen bond O9-H···N6 2.08 Å", "energy_above_the_lowest_kj_per_mol": 8.7}